**Conformers of CC(=O)[C@H](NC(=O)c1ccccc1)C(F)(F)F (computed, gas phase, atoms numbered as in the SMILES, hydrogens last, machine-learned potential, ±0.004 eV)**

conformer: shape | relative energy (eV)
1: C1-C2-C4-N5 -178°; C2-C4-N5-C6 137°; C4-N5-C6-O7 8°; N5-C6-C8-C9 -18°; C2-C4-C14-F15 50° | 0.000
2: C1-C2-C4-N5 -175°; C2-C4-N5-C6 137°; C4-N5-C6-O7 11°; N5-C6-C8-C9 -158°; C2-C4-C14-F15 50° | 0.021
3: C1-C2-C4-N5 -148°; C2-C4-N5-C6 83°; C4-N5-C6-O7 10°; N5-C6-C8-C9 -20°; C2-C4-C14-F15 -51° | 0.045
4: C1-C2-C4-N5 25°; C2-C4-N5-C6 67°; C4-N5-C6-O7 -8°; N5-C6-C8-C9 -159°; C2-C4-C14-F15 178° | 0.128
5: C1-C2-C4-N5 23°; C2-C4-N5-C6 68°; C4-N5-C6-O7 1°; N5-C6-C8-C9 -20°; C2-C4-C14-F15 -174° | 0.135